Calculated reaction thermochemistry (gas phase, 298.15 K, ±0.019 to 0.04 eV):

reaction: type, ΔH (eV), Gibbs energy of reaction (eV)
- CSC(=O)C(=O)C#N + C ⇌ C#N + CSC(=O)C(C)=O: exchange of groups with methane, -0.245, -0.270
- CSC(=O)C(=O)C#N + C#N ⇌ CSC(=O)C(O)(C#N)C#N: addition of hydrogen cyanide to the carbonyl group, -0.459, 0.032
- CSC(=O)C(=O)C#N + CO ⇌ COC(O)(C#N)C(=O)SC: addition of methanol to the carbonyl group, -0.668, -0.099
- CSC(=O)C(=O)C#N + C ⇌ CC#N + CSC(=O)C=O: exchange of groups with methane, -0.086, -0.148
- CSC(=O)C(=O)C#N + ClCl ⇌ N#CC(=O)C(=O)SCCl + Cl: chlorination of a saturated carbon, -1.018, -0.988
- CSC(=O)C(=O)C#N + O ⇌ CSC(=O)C(O)(O)C#N: hydration of the carbonyl group, -0.419, 0.086
- CSC(=O)C(=O)C#N + NO ⇌ CSC(=O)C(C#N)=NO + O: oxime formation, -0.764, -0.688
- CSC(=O)C(=O)C#N + OO ⇌ CS(=O)C(=O)C(=O)C#N + O: oxidation of the sulfur atom with hydrogen peroxide, -1.472, -1.432
- CSC(=O)C(=O)C(=O)O + NO ⇌ CSC(=O)C(=NO)C(=O)O + O: oxime formation, -0.642, -0.565
- CSC(=O)C(=O)C(=O)O + CO ⇌ COC(=O)C(=O)C(=O)SC + O: esterification with methanol, -0.261, -0.207
- CSC(=O)C(=O)C(=O)O + CN ⇌ CN=C(C(=O)O)C(=O)SC + O: imine formation with methylamine, -0.436, -0.374
- CSC(=O)C(=O)C(=O)O + C#N ⇌ CSC(=O)C(O)(C#N)C(=O)O: addition of hydrogen cyanide to the carbonyl group, -0.789, -0.248
- CSC(=O)C(=O)C(=O)O + ClCl ⇌ O=C(O)C(=O)C(=O)SCCl + Cl: chlorination of a saturated carbon, -1.032, -0.998
- CSC(=O)C(=O)C(=O)O + [H][H] ⇌ CSC(=O)C(O)C(=O)O: hydrogenation of the C=O bond, -1.300, -0.861
- CSC(=O)C(=O)C(=O)O ⇌ CSC(=O)C=O + O=C=O: loss of carbon dioxide, -0.429, -0.889
- CSC(=O)C(=O)C(=O)O + OO ⇌ CS(=O)C(=O)C(=O)C(=O)O + O: oxidation of the sulfur atom with hydrogen peroxide, -1.717, -1.641
- CSC(=O)C(=O)C(C)=O + CN ⇌ CN=C(C)C(=O)C(=O)SC + O: imine formation with methylamine, -0.235, -0.197
- CSC(=O)C(=O)C(C)=O + OO ⇌ CC(=O)C(=O)C(=O)S(C)=O + O: oxidation of the sulfur atom with hydrogen peroxide, -1.769, -1.695
- CSC(=O)C(=O)C(C)=O + C#N ⇌ CSC(=O)C(O)(C#N)C(C)=O: addition of hydrogen cyanide to the carbonyl group, -0.840, -0.310
- CSC(=O)C(=O)C(C)=O + [H][H] ⇌ CSC(=O)C(O)C(C)=O: hydrogenation of the C=O bond, -1.245, -0.826
- CSC(=O)C(=O)C(C)=O + O ⇌ CSC(=O)C(O)(O)C(C)=O: hydration of the carbonyl group, -0.651, -0.127
- CSC(=O)C(=O)C(C)=O + C#N ⇌ CSC(=O)C(=O)C(C)(O)C#N: addition of hydrogen cyanide to the carbonyl group, -0.653, -0.115
- CSC(=O)C(=O)C(C)=O + ClCl ⇌ CC(=O)C(=O)C(=O)SCCl + Cl: chlorination of a saturated carbon, -1.039, -1.002
- CSC(=O)C(=O)C(C)=O + CN ⇌ CN=C(C(C)=O)C(=O)SC + O: imine formation with methylamine, -0.352, -0.304
- CSC(=O)C(=O)CF + C#N ⇌ CSC(=O)C(O)(C#N)CF: addition of hydrogen cyanide to the carbonyl group, -0.595, -0.098
- CSC(=O)C(=O)CF + NO ⇌ CSC(=O)C(CF)=NO + O: oxime formation, -0.559, -0.489
- CSC(=O)C(=O)CF + ClCl ⇌ O=C(CF)C(=O)SCCl + Cl: chlorination of a saturated carbon, -0.960, -0.938
- CSC(=O)C(=O)CF + OO ⇌ CS(=O)C(=O)C(=O)CF + O: oxidation of the sulfur atom with hydrogen peroxide, -1.595, -1.544
- CSC(=O)C(=O)CF + O ⇌ CSC(=O)C(O)(O)CF: hydration of the carbonyl group, -0.440, 0.070
- CSC(=O)C(=O)CF + CN ⇌ CN=C(CF)C(=O)SC + O: imine formation with methylamine, -0.216, -0.157
- CSC(=O)C(=O)CF + C ⇌ CSC(C)=O + O=CCF: exchange of groups with methane, 0.106, -0.032
- CSC(=O)C(=O)CF + C ⇌ CC(=O)CF + CSC=O: exchange of groups with methane, 0.060, -0.054
- CSC(=O)C(=O)Cc1ccccc1 + O[N+](=O)[O-] ⇌ CSC(=O)C(=O)Cc1cccc([N+](=O)[O-])c1 + O: nitration of the aromatic ring with nitric acid, -1.299, -1.222
- CSC(=O)C(=O)Cc1ccccc1 + NO ⇌ CSC(=O)C(Cc1ccccc1)=NO + O: oxime formation, -0.597, -0.515
- CSC(=O)C(=O)Cc1ccccc1 + O[N+](=O)[O-] ⇌ CSC(=O)C(=O)Cc1ccc([N+](=O)[O-])cc1 + O: nitration of the aromatic ring with nitric acid, -1.313, -1.246
- CSC(=O)C(=O)Cc1ccccc1 + CN ⇌ CN=C(Cc1ccccc1)C(=O)SC + O: imine formation with methylamine, -0.191, -0.123
- CSC(=O)C(=O)Cc1ccccc1 + ClCl ⇌ O=C(Cc1ccccc1)C(=O)SCCl + Cl: chlorination of a saturated carbon, -1.072, -1.028
- CSC(=O)C(=O)Cc1ccccc1 + ClCl ⇌ CSC(=O)C(=O)Cc1ccc(Cl)cc1 + Cl: chlorination of the aromatic ring, -1.271, -1.244
- CSC(=O)C(=O)Cc1ccccc1 + [H][H] ⇌ CSC(=O)C(O)Cc1ccccc1: hydrogenation of the C=O bond, -0.850, -0.458
- CSC(=O)C(=O)Cc1ccccc1 + CO ⇌ COC(O)(Cc1ccccc1)C(=O)SC: addition of methanol to the carbonyl group, -0.576, 0.009
- CSC(=O)C(=O)Oc1ccccc1 + O[N+](=O)[O-] ⇌ CSC(=O)C(=O)Oc1ccc([N+](=O)[O-])cc1 + O: nitration of the aromatic ring with nitric acid, -1.283, -1.211
- CSC(=O)C(=O)Oc1ccccc1 + ClCl ⇌ CSC(=O)C(=O)Oc1ccccc1Cl + Cl: chlorination of the aromatic ring, -1.209, -1.176
- CSC(=O)C(=O)Oc1ccccc1 + ClCl ⇌ CSC(=O)C(=O)Oc1ccc(Cl)cc1 + Cl: chlorination of the aromatic ring, -1.242, -1.212
- CSC(=O)C(=O)Oc1ccccc1 + C ⇌ CC(=O)Oc1ccccc1 + CSC=O: exchange of groups with methane, -0.020, -0.157
- CSC(=O)C(=O)Oc1ccccc1 + OO ⇌ CS(=O)C(=O)C(=O)Oc1ccccc1 + O: oxidation of the sulfur atom with hydrogen peroxide, -1.636, -1.587
- CSC(=O)C(=O)Oc1ccccc1 + C ⇌ CSC(C)=O + O=COc1ccccc1: exchange of groups with methane, -0.011, -0.150
- CSC(=O)C(=O)Oc1ccccc1 + O ⇌ CSC(=O)C(=O)O + Oc1ccccc1: hydrolysis of the C(=O)-O bond, -0.165, -0.219
- CSC(=O)C(=O)Oc1ccccc1 + ClCl ⇌ O=C(Oc1ccccc1)C(=O)SCCl + Cl: chlorination of a saturated carbon, -1.059, -1.020
- CSC(=O)C(=O)SC + OO ⇌ CSC(=O)C(=O)S(C)=O + O: oxidation of the sulfur atom with hydrogen peroxide, -1.510, -1.491
- CSC(=O)C(=O)SC + C ⇌ CSC(C)=O + CSC=O: exchange of groups with methane, 0.138, -0.014
- CSC(=O)C(=O)SC + ClCl ⇌ CSC(=O)C(=O)SCCl + Cl: chlorination of a saturated carbon, -1.058, -1.046
- CSC(=O)C=O + CN ⇌ CN=CC(=O)SC + O: imine formation with methylamine, -0.361, -0.307
- CSC(=O)C=O + C ⇌ CC=O + CSC=O: exchange of groups with methane, -0.013, -0.094
- CSC(=O)C=O + CO ⇌ COC(O)C(=O)SC: addition of methanol to the carbonyl group, -0.746, -0.187
- CSC(=O)C=O + [H][H] ⇌ CSC(=O)CO: hydrogenation of the C=O bond, -1.126, -0.751
- CSC(=O)C=O + ClCl ⇌ O=CC(=O)SCCl + Cl: chlorination of a saturated carbon, -1.174, -1.136
- CSC(=O)C=O + C ⇌ C=O + CSC(C)=O: exchange of groups with methane, 0.032, -0.039
- CSC(=O)C=O + OO ⇌ CS(=O)C(=O)C=O + O: oxidation of the sulfur atom with hydrogen peroxide, -1.677, -1.613
- CSC(=O)C=O + C#N ⇌ CSC(=O)C(O)C#N: addition of hydrogen cyanide to the carbonyl group, -0.769, -0.281
- C[Si](C)(C)C(=O)C(=O)CCl + CN ⇌ CN=C(CCl)C(=O)[Si](C)(C)C + O: imine formation with methylamine, -0.280, -0.209
- C[Si](C)(C)C(=O)C(=O)CCl + [H][H] ⇌ C[Si](C)(C)C(O)C(=O)CCl: hydrogenation of the C=O bond, -1.083, -0.655
- C[Si](C)(C)C(=O)C(=O)CCl + C#N ⇌ C[Si](C)(C)C(O)(C#N)C(=O)CCl: addition of hydrogen cyanide to the carbonyl group, -0.873, -0.337
- C[Si](C)(C)C(=O)C(=O)CCl + ClCl ⇌ C[Si](C)(CCl)C(=O)C(=O)CCl + Cl: chlorination of a saturated carbon, -1.108, -1.073
- C[Si](C)(C)C(=O)C(=O)CCl + CO ⇌ COC(O)(CCl)C(=O)[Si](C)(C)C: addition of methanol to the carbonyl group, -0.693, -0.068
- C[Si](C)(C)C(=O)C(=O)CCl + NO ⇌ C[Si](C)(C)C(=O)C(CCl)=NO + O: oxime formation, -0.673, -0.583
- C[Si](C)(C)C(=O)C(=O)CCl + CO ⇌ COC(O)(C(=O)CCl)[Si](C)(C)C: addition of methanol to the carbonyl group, -0.568, 0.030
- C[Si](C)(C)C(=O)C(=O)CCl + O ⇌ C[Si](C)(C)C(=O)C(O)(O)CCl: hydration of the carbonyl group, -0.507, 0.044
- Cc1ccc(C(=O)C(=O)C(=O)O)cc1 ⇌ Cc1ccc(C(=O)C=O)cc1 + O=C=O: loss of carbon dioxide, -0.467, -0.946
- Cc1ccc(C(=O)C(=O)C(=O)O)cc1 + CN ⇌ CNC(=O)C(=O)C(=O)c1ccc(C)cc1 + O: condensation of the acid with methylamine, -0.526, -0.501
- Cc1ccc(C(=O)C(=O)C(=O)O)cc1 + ClCl ⇌ O=C(O)C(=O)C(=O)c1ccc(CCl)cc1 + Cl: chlorination of a saturated carbon, -1.123, -1.075
- Cc1ccc(C(=O)C(=O)C(=O)O)cc1 + [H][H] ⇌ Cc1ccc(C(=O)C(O)C(=O)O)cc1: hydrogenation of the C=O bond, -1.259, -0.836
- Cc1ccc(C(=O)C(=O)C(=O)O)cc1 + CN ⇌ CN=C(C(=O)O)C(=O)c1ccc(C)cc1 + O: imine formation with methylamine, -0.460, -0.399
- Cc1ccc(C(=O)C(=O)C(=O)O)cc1 + CO ⇌ COC(=O)C(=O)C(=O)c1ccc(C)cc1 + O: esterification with methanol, -0.223, -0.170
- Cc1ccc(C(=O)C(=O)C(=O)O)cc1 + NO ⇌ Cc1ccc(C(=NO)C(=O)C(=O)O)cc1 + O: oxime formation, -0.531, -0.459
- Cc1ccc(C(=O)C(=O)C(=O)O)cc1 + O ⇌ Cc1ccc(C(O)(O)C(=O)C(=O)O)cc1: hydration of the carbonyl group, -0.348, 0.177
- Cc1ccc(C(=O)C(=O)C(N)=O)cc1 + C#N ⇌ Cc1ccc(C(=O)C(O)(C#N)C(N)=O)cc1: addition of hydrogen cyanide to the carbonyl group, -0.768, -0.227
- Cc1ccc(C(=O)C(=O)C(N)=O)cc1 + [H][H] ⇌ Cc1ccc(C(O)C(=O)C(N)=O)cc1: hydrogenation of the C=O bond, -0.906, -0.503
- Cc1ccc(C(=O)C(=O)C(N)=O)cc1 + O[N+](=O)[O-] ⇌ Cc1ccc(C(=O)C(=O)C(N)=O)c([N+](=O)[O-])c1 + O: nitration of the aromatic ring with nitric acid, -1.106, -1.007
- Cc1ccc(C(=O)C(=O)C(N)=O)cc1 + NO ⇌ Cc1ccc(C(=O)C(=NO)C(N)=O)cc1 + O: oxime formation, -0.865, -0.724
- Cc1ccc(C(=O)C(=O)C(N)=O)cc1 + ClCl ⇌ Cc1ccc(C(=O)C(=O)C(N)=O)cc1Cl + Cl: chlorination of the aromatic ring, -1.273, -1.216
- Cc1ccc(C(=O)C(=O)C(N)=O)cc1 + [H][H] ⇌ Cc1ccc(C(=O)C(O)C(N)=O)cc1: hydrogenation of the C=O bond, -1.191, -0.763
- Cc1ccc(C(=O)C(=O)C(N)=O)cc1 + ClCl ⇌ NC(=O)C(=O)C(=O)c1ccc(CCl)cc1 + Cl: chlorination of a saturated carbon, -1.134, -1.087
- Cc1ccc(C(=O)C(=O)C(N)=O)cc1 + NO ⇌ Cc1ccc(C(=NO)C(=O)C(N)=O)cc1 + O: oxime formation, -0.514, -0.445
- Cc1ccc(C(=O)C(=O)F)cc1 + NO ⇌ Cc1ccc(C(=NO)C(=O)F)cc1 + O: oxime formation, -0.532, -0.455
- Cc1ccc(C(=O)C(=O)F)cc1 + O[N+](=O)[O-] ⇌ Cc1ccc(C(=O)C(=O)F)cc1[N+](=O)[O-] + O: nitration of the aromatic ring with nitric acid, -1.137, -1.035
- Cc1ccc(C(=O)C(=O)F)cc1 + C ⇌ CC(=O)F + Cc1ccc(C=O)cc1: exchange of groups with methane, -0.159, -0.260
- Cc1ccc(C(=O)C(=O)F)cc1 + ClCl ⇌ Cc1ccc(C(=O)C(=O)F)c(Cl)c1 + Cl: chlorination of the aromatic ring, -1.114, -1.084
- Cc1ccc(C(=O)C(=O)F)cc1 + C#N ⇌ Cc1ccc(C(O)(C#N)C(=O)F)cc1: addition of hydrogen cyanide to the carbonyl group, -0.412, 0.071
- Cc1ccc(C(=O)C(=O)F)cc1 + [H][H] ⇌ Cc1ccc(C(O)C(=O)F)cc1: hydrogenation of the C=O bond, -0.855, -0.479
- Cc1ccc(C(=O)C(=O)F)cc1 + ClCl ⇌ O=C(F)C(=O)c1ccc(CCl)cc1 + Cl: chlorination of a saturated carbon, -1.122, -1.079
- Cc1ccc(C(=O)C(=O)F)cc1 + O ⇌ Cc1ccc(C(O)(O)C(=O)F)cc1: hydration of the carbonyl group, -0.292, 0.207